## Geometry (computed, gas phase, Å, at the energy minimum)

### C=Cc1cc(S(C)(=O)=O)nc(C(C)(C)C)n1, C11H16N2O2S

Rotational constants (GHz): 0.621, 0.370, 0.257

32
C=Cc1cc(S(C)(=O)=O)nc(C(C)(C)C)n1 C11H16N2O2S
N 0.8470 0.4328 0.2102
H 3.2035 0.6475 1.4720
H 1.6207 -3.1646 -1.0590
C -0.1233 -0.2942 -0.3734
N -1.4263 -0.0644 -0.2480
H -5.2429 0.7048 0.2074
H 3.6838 1.8359 2.7252
C 1.1315 -0.8434 -2.4226
C -0.8359 -2.2461 -1.7824
C -3.2561 1.2173 0.6678
H 1.9748 -0.2566 -2.0628
C 2.8646 1.2584 2.3025
S 1.7208 2.4509 1.6930
H -1.1692 2.5812 1.8276
C -4.1962 0.4759 0.0771
C -1.8190 0.9596 0.5258
O 2.3482 3.1847 0.6371
O 1.1262 3.1415 2.7994
H -1.4995 -1.6288 -2.3846
H -0.4591 -3.0602 -2.4022
H 2.3793 0.6612 3.0691
C 0.3428 -1.4397 -1.2515
H 0.4951 -0.1988 -3.0298
H 2.1189 -1.7970 -0.0529
H 1.5076 -1.6466 -3.0569
H 0.7256 -2.7833 0.4148
C -0.8887 1.7611 1.1844
H -3.9223 -0.3661 -0.5420
C 1.2609 -2.3495 -0.4309
C 0.4374 1.4370 0.9667
H -3.5279 2.0613 1.2884
H -1.4223 -2.6718 -0.9695

### CC(=O)N[C@H]1CCC[C@H](Oc2ccncn2)[C@@H]2COCN[C@@H]21, C15H22N4O3

Rotational constants (GHz): 0.590, 0.147, 0.126

44
CC(=O)N[C@H]1CCC[C@H](Oc2ccncn2)[C@@H]2COCN[C@@H]21 C15H22N4O3
H -2.7341 -1.8267 1.4902
H -4.9183 -2.0898 1.9481
H -5.9212 -1.4943 0.6048
H -0.2644 -1.1592 -2.0104
C 4.0724 3.2325 0.3782
H -1.5356 2.3695 -0.7380
O -4.2469 0.4956 0.0345
C -0.9641 -3.1879 -0.5955
H -1.8596 -0.3062 -0.5971
H 3.8255 4.0500 1.0425
H 0.9861 2.1820 -1.3095
O 2.5371 0.3184 -0.8045
C -5.2326 -1.2073 1.3953
C 0.7610 -1.0317 -0.0881
H -1.7820 -2.6693 -1.1081
H 4.8693 0.3867 -1.9050
H 1.4144 0.7928 0.8567
C 4.6488 1.2136 -1.2486
C -4.0776 -0.4569 0.7798
H -0.3496 2.8773 0.4477
C 0.5437 -1.6588 -1.4655
C -0.7532 2.0066 -0.0709
C 0.3563 1.3825 -0.9222
C -0.4751 -1.2630 0.7988
N 5.2695 3.2617 -0.1817
C -1.6643 -0.3404 0.4797
H -0.0658 0.8759 -1.7897
C 1.2473 0.4142 -0.1524
H -0.2027 -1.0637 1.8385
H -5.7610 -0.5366 2.0697
N -2.8386 -0.8900 1.1324
N 3.1167 2.3050 0.2191
C -1.3871 1.0859 0.9707
C 5.5411 2.2300 -1.0027
C 3.4159 1.3025 -0.5903
O 0.2279 -3.0361 -1.3392
H -2.3335 1.5243 1.2783
H -0.7591 1.0303 1.8639
H 1.4512 -1.5935 -2.0598
H 1.5732 -1.6007 0.3743
N -0.8755 -2.6788 0.7501
H -0.1972 -3.2289 1.2620
H -1.1744 -4.2529 -0.5644
H 6.5158 2.2356 -1.4719

### C=C[C@H](N/C=C\C(N)=O)c1ccncc1, C11H13N3O

Rotational constants (GHz): 1.098, 0.310, 0.287

28
C=C[C@H](N/C=C\C(N)=O)c1ccncc1 C11H13N3O
H -3.2991 2.8856 -0.3629
H -2.5854 -1.8290 -1.3524
O 2.4005 1.5192 -0.4310
C 1.6611 -1.2182 -0.2270
H 5.2198 0.2394 -0.9844
H -1.6168 -1.1373 2.3822
N 4.5647 0.9431 -0.7032
H 0.7649 0.5629 -0.2098
H 0.1709 -0.1850 3.7221
C -0.6726 -0.8990 0.4055
N 0.5653 -0.4330 -0.1775
C 3.2469 0.6269 -0.5322
C 2.9332 -0.7898 -0.4346
C -1.8354 -0.1579 -0.2196
C -3.1150 1.8374 -0.5591
H 4.7759 1.9012 -0.9138
H -4.4434 -0.5216 -2.3399
H 1.4695 -2.2787 -0.1079
H -1.4128 1.7250 0.7446
H 1.1782 0.1200 2.2001
C -0.7094 -0.7758 1.9108
H 3.7218 -1.5228 -0.5019
C -2.0533 1.1884 0.0571
H -0.7753 -1.9567 0.1444
C -2.7085 -0.7846 -1.0989
C 0.2669 -0.2521 2.6485
N -3.9634 1.2421 -1.4028
C -3.7492 -0.0498 -1.6564

### COc1ccc(/C=C/[C@H]2C[C@H]2[N+](=O)[O-])cc1, C12H13NO3

Rotational constants (GHz): 1.535, 0.183, 0.172

29
COc1ccc(/C=C/[C@H]2C[C@H]2[N+](=O)[O-])cc1 C12H13NO3
C 0.4163 3.1020 -1.0867
N 1.5395 -3.9272 1.5893
O 2.0922 -3.9933 2.6773
H 1.5006 -0.0939 -0.8661
H -1.7216 -2.9484 1.4768
H -1.7280 -0.6099 1.1086
H 2.1676 2.0901 -1.7775
C -0.5909 -4.4289 0.2936
H -2.1017 1.6595 0.6409
C -0.7950 -3.0862 0.9358
O 0.8900 4.2552 -1.6248
C -0.8251 -0.6638 0.5077
H -1.4335 3.8365 -0.2549
H -0.2213 -4.5849 2.5131
C -1.1628 1.7436 0.1083
C -0.3696 0.6108 -0.0488
H -0.8815 5.2904 -1.9316
C 0.0926 -4.1385 1.5859
C 1.2311 1.9767 -1.2507
H -1.3923 -5.1505 0.3169
C -0.7870 2.9857 -0.4014
C 0.8445 0.7559 -0.7386
C -0.2461 -1.8593 0.3345
H 0.6334 6.2192 -1.9396
H 0.0503 -4.4472 -0.5741
O 2.1015 -3.6846 0.5302
H 0.6464 -1.9656 -0.2666
C 0.0937 5.4116 -1.4572
H -0.0432 5.6452 -0.4002